# Enthalpies of isomers, calculated (isolated molecules, 298.15 K)

## C7H13NOSi (±0.2 kcal/mol)

{"isomer": "C[Si](C)(C)O/C=C\\CC#N", "relative_enthalpy_kcal_per_mol": 0.0}
{"isomer": "C[Si](C)(C)O/C=C/CC#N", "relative_enthalpy_kcal_per_mol": 0.7}

## C13H12N6O (±0.3 kcal/mol)

{"isomer": "O[C@@H](c1nccc2nnccc12)[C@@H]1CCc2n[nH]nc21", "relative_enthalpy_kcal_per_mol": 0.0}
{"isomer": "O[C@@H](c1nccc2nnccc12)[C@H]1CCc2n[nH]nc21", "relative_enthalpy_kcal_per_mol": 0.7}

## C11H20 (±0.2 kcal/mol)

{"isomer": "C1CCC[C@H]2CCC[C@H]2CC1", "relative_enthalpy_kcal_per_mol": 0.0}
{"isomer": "C1CCC[C@@H]2CCC[C@H]2CC1", "relative_enthalpy_kcal_per_mol": 0.3}

## C7H9F3 (±0.2 kcal/mol)

{"isomer": "C=C(/C=C/C(F)(F)F)CC", "relative_enthalpy_kcal_per_mol": 0.0}
{"isomer": "C=C(/C=C\\C(F)(F)F)CC", "relative_enthalpy_kcal_per_mol": 5.7}

## C10H6N8O2 (±0.9 kcal/mol)

{"isomer": "O=Cn1cnc(C(=O)Nc2ncc3nnncc3n2)c1", "relative_enthalpy_kcal_per_mol": 0.0}
{"isomer": "Nc1cncnc1OC(=O)c1ncc2nnncc2n1", "relative_enthalpy_kcal_per_mol": 16.1}
{"isomer": "C#Cc1nnc([C@@H](OC)c2nnno2)c2ncnnc12", "relative_enthalpy_kcal_per_mol": 126.2}

## C13H11NO2 (±0.3 kcal/mol)

{"isomer": "C=C(/C=C/C#CC)c1ccc([N+](=O)[O-])cc1", "relative_enthalpy_kcal_per_mol": 0.0}
{"isomer": "C=C(/C=C\\C#CC)c1ccc([N+](=O)[O-])cc1", "relative_enthalpy_kcal_per_mol": 0.7}

## C14H14BrN5S2 (±0.3 kcal/mol)

{"isomer": "CC(C)/C=C/[C@@H](S[C@@H]1Cc2nsc(C#N)c21)c1nn[nH]c1Br", "relative_enthalpy_kcal_per_mol": 0.0}
{"isomer": "CC(C)/C=C/[C@@H](S[C@H]1Cc2nsc(C#N)c21)c1nn[nH]c1Br", "relative_enthalpy_kcal_per_mol": 0.0}
{"isomer": "CC(C)/C=C\\[C@@H](S[C@@H]1Cc2nsc(C#N)c21)c1nn[nH]c1Br", "relative_enthalpy_kcal_per_mol": 1.1}
{"isomer": "CC(C)/C=C\\[C@@H](S[C@H]1Cc2nsc(C#N)c21)c1nn[nH]c1Br", "relative_enthalpy_kcal_per_mol": 2.4}

## C8H12O3 (±0.5 kcal/mol)

{"isomer": "C=C[C@@H]1C[C@@H](OC(C)=O)CO1", "relative_enthalpy_kcal_per_mol": 0.0}
{"isomer": "CC(=O)C/C=C/C(=O)CCO", "relative_enthalpy_kcal_per_mol": 1.3}
{"isomer": "C=C(C)CC(=O)C(=O)CCO", "relative_enthalpy_kcal_per_mol": 6.9}
{"isomer": "COC[C@@H](O)Cc1ccco1", "relative_enthalpy_kcal_per_mol": 14.2}
{"isomer": "C=C[C@@H](C=O)O/C=C/COC", "relative_enthalpy_kcal_per_mol": 46.7}